**Geometry and vibrations of C=Cc1cccc(C(=O)NCO)c1, C10H11NO2, computed (isolated molecules, Å, at the energy minimum)**

Harmonic vibrations (cm^-1): 28, 48, 69, 98, 147, 171, 205, 232, 295, 339, 416, 440, 459, 490, 493, 514, 565, 586, 659, 684, 720, 769, 803, 826, 884, 933, 933, 942, 996, 1014, 1016, 1016, 1068, 1087, 1093, 1117, 1146, 1190, 1221, 1272, 1302, 1324, 1339, 1348, 1411, 1446, 1459, 1471, 1507, 1516, 1540, 1625, 1654, 1683, 1722, 3074, 3148, 3153, 3161, 3177, 3188, 3206, 3207, 3249, 3643, 3789
Zero-point energy: 122.0 kcal/mol
Entropy at 298.15 K (vibrations below 60 cm^-1 counted as 60): 459.9 J/(mol K)
Rotational constants (GHz): 1.600, 0.426, 0.348

24
C=Cc1cccc(C(=O)NCO)c1 C10H11NO2
H 2.327 3.255 0.100
C -1.342 -2.354 0.375
H -1.321 1.035 0.227
H 3.053 2.365 -1.815
H -3.734 -1.752 1.258
C -0.049 -2.594 -0.075
C 0.308 -0.224 -0.281
C -1.835 -1.051 0.491
C 1.145 0.967 -0.612
H -3.410 1.249 0.719
H -4.885 0.355 1.370
C -3.865 0.315 1.017
C -0.991 0.009 0.155
N 2.495 0.784 -0.627
C 0.781 -1.532 -0.404
O 3.223 2.907 0.164
H -1.985 -3.186 0.632
C 3.330 1.944 -0.849
H 4.364 1.618 -0.874
O 0.652 2.059 -0.863
H 1.775 -1.725 -0.784
H 2.872 0.015 -0.103
C -3.215 -0.850 0.954
H 0.307 -3.610 -0.175